Skateboard cut from magnesium oxide, Mg22O22, calculated

Root-mean-square spreads of the atoms along three axes (Å): as cut 4.9 × 2.9 × 1.5, relaxed 2.9 × 2.6 × 1.7

Energy released: 50.0 eV, ±2%